Geometry and vibrations of O=C(O)n1cnc(C[C@H]2CSc3nccnc32)n1, C10H9N5O2S, computed (isolated molecules, Å, at the energy minimum)

27
O=C(O)n1cnc(C[C@H]2CSc3nccnc32)n1
C -0.169 0.783 -1.330
N -1.112 2.988 -1.220
H -2.265 -1.306 -2.873
C 1.398 -0.714 3.560
N 0.940 1.115 -0.691
H 0.359 -1.138 -2.124
H -1.951 -0.891 -0.137
H 1.932 2.704 0.191
O 2.417 -1.011 4.099
C -1.072 -1.399 -0.536
C -1.580 -0.463 -2.838
C 1.752 -2.058 1.480
S -2.540 1.049 -2.470
O 0.471 0.099 4.042
N 1.091 -2.273 0.371
C -1.177 1.726 -1.602
N -0.114 -0.875 1.674
C -0.519 -0.618 -1.742
H -0.246 0.158 3.387
H -1.116 -0.341 -3.815
C 1.030 2.405 -0.322
H -1.366 -2.395 -0.867
C -0.047 -1.524 0.531
H 0.106 4.343 -0.244
H 2.709 -2.458 1.764
C 0.017 3.317 -0.570
N 1.052 -1.223 2.282

Vibrational wavenumbers, cm⁻¹: 22, 35, 48, 95, 97, 127, 146, 183, 200, 256, 316, 358, 380, 398, 449, 468, 486, 524, 568, 590, 617, 627, 680, 695, 715, 737, 757, 771, 800, 808, 845, 864, 876, 906, 969, 981, 1013, 1022, 1028, 1061, 1072, 1111, 1152, 1172, 1192, 1210, 1226, 1233, 1256, 1279, 1295, 1305, 1349, 1359, 1378, 1384, 1392, 1465, 1476, 1486, 1490, 1503, 1573, 1583, 1601, 1886, 3058, 3072, 3090, 3116, 3134, 3187, 3204, 3284, 3637
Zero-point energy: 519 kJ/mol
Entropy at 298.15 K (vibrations below 60 cm^-1 counted as 60): 507.5 J/(mol K)
Rotational constants (GHz): 0.744, 0.255, 0.216